**Geometry of CN(C)[C@H]1C[C@@H](O)c2ccncc2[C@H](Oc2cscc2Br)C1, C16H19BrN2O2S, computed (gas phase, Å, at the energy minimum)**

Rotational constants (GHz): 0.250, 0.183, 0.133

41
CN(C)[C@H]1C[C@@H](O)c2ccncc2[C@H](Oc2cscc2Br)C1
H 1.7741 -4.6684 -0.8631
H 0.5565 -3.7547 1.6801
H 1.8242 -2.5821 2.0840
C 1.6050 -0.4122 0.4367
C 0.4749 2.2175 -1.7940
C -2.3368 1.1477 1.8179
H 0.9901 2.9296 1.9945
C 0.6594 3.4742 -1.2865
H -0.6983 3.8051 -4.5239
H 1.7198 -0.5069 1.5183
H -3.2983 0.6573 1.8251
C -1.3412 0.7161 0.9503
C -0.1081 1.3769 1.0084
C -2.0780 2.1936 2.6973
H 1.0378 3.7613 -0.3221
C 1.0906 -3.8222 -0.9234
H 0.6832 -1.3867 -1.2021
Br -0.4847 0.6875 -4.0553
C -0.2913 3.5129 -3.5719
C 1.5276 -3.3457 1.3677
C 1.0720 0.9881 0.1560
C -0.6675 -1.6359 0.4275
N -0.9083 2.8277 2.7695
H -1.3221 -0.1701 -0.9961
H -2.8469 2.5322 3.3798
N 1.5146 -2.8047 0.0199
H 2.2596 -4.1508 1.4161
H 1.8779 1.7040 0.3464
O -2.9025 -0.9340 0.0884
H -3.4610 -0.3096 -0.3795
O 0.7577 1.0188 -1.2417
C -1.5626 -0.4638 0.0290
C -0.0811 2.2516 -3.1083
C 0.7603 -1.5554 -0.1260
H 2.5951 -0.5028 -0.0101
C 0.0392 2.4096 1.9286
H -0.6620 -1.7273 1.5159
H 1.1284 -3.4231 -1.9356
H -1.1445 -2.5312 0.0265
H 0.0750 -4.2005 -0.7348
S 0.1722 4.6763 -2.4093